Conformers, calculated (gas phase, atoms numbered as in the SMILES, hydrogens last, ±0.1 kcal/mol)

**CC(C)(Oc1cccnn1)[C@]1([C@H](N)O)CNCN1C(F)(F)CO**

| conformer | shape | ΔE (kcal/mol) |
| --- | --- | --- |
| 1 | C1-C2-O4-C5 80°; C2-O4-C5-C6 156°; C1-C2-C11-C12 85°; C2-C11-C12-N13 -58°; C11-C12-N13-H34 82°; hydrogen bond O14-H···N16 1.86 Å; hydrogen bond O23-H···O14 1.80 Å | 0.00 |
| 2 | C1-C2-O4-C5 -66°; C2-O4-C5-C6 -169°; C1-C2-C11-C12 58°; C2-C11-C12-N13 178°; C11-C12-N13-H34 179° | 0.38 |
| 3 | C1-C2-O4-C5 -156°; C2-O4-C5-C6 173°; C1-C2-C11-C12 -171°; C2-C11-C12-N13 -68°; C11-C12-N13-H34 99°; hydrogen bond N13-H···N10 2.24 Å; hydrogen bond O14-H···N18 2.19 Å | 1.31 |
| 4 | C1-C2-O4-C5 -157°; C2-O4-C5-C6 -179°; C1-C2-C11-C12 65°; C2-C11-C12-N13 -59°; C11-C12-N13-H34 177°; hydrogen bond O23-H···N9 2.12 Å | 1.33 |
| 5 | C1-C2-O4-C5 12°; C2-O4-C5-C6 98°; C1-C2-C11-C12 -179°; C2-C11-C12-N13 -77°; C11-C12-N13-H34 162°; hydrogen bond O23-H···O14 1.89 Å | 4.59 |

**CC(C)(Oc1cccnn1)[C@]1([C@@H](N)O)CNCN1C(F)(F)CO**

| conformer | shape | ΔE (kcal/mol) |
| --- | --- | --- |
| 1 | C1-C2-O4-C5 -168°; C2-O4-C5-C6 179°; C1-C2-C11-C12 47°; C2-C11-C12-N13 46°; C11-C12-N13-H34 -174°; hydrogen bond O23-H···N9 2.03 Å | 0.00 |
| 2 | C1-C2-O4-C5 -48°; C2-O4-C5-C6 171°; C1-C2-C11-C12 62°; C2-C11-C12-N13 -178°; C11-C12-N13-H34 94°; hydrogen bond O14-H···N10 1.98 Å | 3.17 |
| 3 | C1-C2-O4-C5 -50°; C2-O4-C5-C6 -173°; C1-C2-C11-C12 166°; C2-C11-C12-N13 168°; C11-C12-N13-H34 -45°; hydrogen bond N13-H···O23 2.08 Å | 6.05 |
| 4 | C1-C2-O4-C5 -154°; C2-O4-C5-C6 172°; C1-C2-C11-C12 -169°; C2-C11-C12-N13 175°; C11-C12-N13-H34 68°; hydrogen bond O14-H···N10 1.97 Å | 6.16 |
| 5 | C1-C2-O4-C5 126°; C2-O4-C5-C6 -138°; C1-C2-C11-C12 -71°; C2-C11-C12-N13 165°; C11-C12-N13-H34 63° | 7.67 |

**CC(C)(S)[C@]12NCN[C@]13CCN[C@H]3CN2**

| conformer | shape | ΔE (kcal/mol) |
| --- | --- | --- |
| 1 | C1-C2-S4-H22 169°; C1-C2-C5-N6 52° | 0.00 |
| 2 | C1-C2-S4-H22 178°; C1-C2-C5-N6 61° | 3.21 |
| 3 | C1-C2-S4-H22 -55°; C1-C2-C5-N6 56° | 3.26 |
| 4 | C1-C2-S4-H22 -46°; C1-C2-C5-N6 -59° | 3.43 |
| 5 | C1-C2-S4-H22 -22°; C1-C2-C5-N6 -55° | 5.07 |